Dissociation curves, calculated (isolated molecules, molecules kept rigid in the shapes that they have in contact, zero with the same shapes far apart, ±0.1 kcal/mol)

C[N+](=O)[O-] (nitromethane) and CC(C)(C)C (neopentane), N···C

distance (Å)	energy (kcal/mol)
3.02	-1.0
3.22	-2.3
3.42	-2.6
3.62	-2.4
3.82	-2.1
4.12	-1.6
4.42	-1.2
4.92	-0.7
5.42	-0.4
6.42	-0.1
7.42	-0.1
9.42	0.0

CS(=O)(=O)CO and ClC(Cl)Cl (chloroform), H···Cl

distance (Å)	energy (kcal/mol)
2.12	-2.6
2.32	-6.6
2.52	-7.5
2.72	-7.0
2.92	-6.1
3.22	-4.6
3.52	-3.4
4.02	-2.0
4.52	-1.2
5.52	-0.5
6.52	-0.3
8.52	-0.1

NC(=O)C[SiH2]Br and CCO (ethanol), O···H

distance (Å)	energy (kcal/mol)
1.50	-4.6
1.70	-9.8
1.90	-11.0
2.10	-10.3
2.30	-9.0
2.60	-6.8
2.90	-5.0
3.40	-2.9
3.90	-1.8
4.90	-0.7
5.90	-0.4
7.90	-0.1

CCC(=O)SC and C1CO1 (ethylene oxide), S···C

distance (Å)	energy (kcal/mol)
3.27	-2.0
3.47	-3.5
3.67	-3.9
3.87	-3.7
4.07	-3.2
4.37	-2.5
4.67	-1.9
5.17	-1.2
5.67	-0.7
6.67	-0.3
7.67	-0.2
9.67	-0.1

S=C=S (carbon disulfide) and C1=CCC=C1 (cyclopentadiene), S···C

distance (Å)	energy (kcal/mol)
3.25	-1.1
3.45	-2.4
3.65	-2.7
3.85	-2.5
4.05	-2.2
4.35	-1.7
4.65	-1.2
5.15	-0.7
5.65	-0.4
6.65	-0.1
7.65	-0.1
9.65	0.0

O=C1C[C@@H]1[SiH3] and Cc1ccccc1 (toluene), C···C

distance (Å)	energy (kcal/mol)
2.95	-2.9
3.15	-5.4
3.35	-6.0
3.55	-5.7
3.75	-5.0
4.05	-3.9
4.35	-2.9
4.85	-1.8
5.35	-1.2
6.35	-0.5
7.35	-0.3
9.35	-0.1